## Torsional energies, calculated (gas phase, the rest relaxed at each angle, atoms numbered as in the SMILES, hydrogens last, machine-learned potential, ±0.1 kcal/mol)

### O=C1C[C@@H]1c1ccco1

C3-C4-C5-C6 angle (degrees): torsional energy (kcal/mol)
- -120: 0.5
- -60: 0.8
- 0: 1.0
- 60: 1.9
- 120: 0.9
- 180: 1.0

### N/C=C/C=C/Br

C2-C3-C4-C5 angle (degrees): torsional energy (kcal/mol)
- -120: 5.6
- -60: 3.7
- 0: 3.8
- 60: 3.7
- 120: 5.6
- 180: 0.0

### Cc1ccc([C@@H]2CS2)cc1

C4-C5-C6-C7 angle (degrees): torsional energy (kcal/mol)
- -120: 0.3
- -60: 1.5
- 0: 1.2
- 60: 0.3
- 120: 1.5
- 180: 1.2

### C#CC[Si](C)(C)C

C2-C3-Si4-C5 angle (degrees): torsional energy (kcal/mol)
- -120: 2.2
- -60: 0.0
- 0: 2.2
- 60: 0.0
- 120: 2.2
- 180: 0.0

### [C-]#[N+]CC=O

N2-C3-C4-O5 angle (degrees): torsional energy (kcal/mol)
- -120: 1.2
- -60: 3.7
- 0: 0.9
- 60: 3.7
- 120: 1.2
- 180: 0.0